Vibrations (computed, gas phase, harmonic):

CS[C@@H]1CCC=C1C(C)C, C9H16S:

Harmonic vibrations (cm^-1): 33, 57, 113, 137, 178, 185, 209, 234, 263, 281, 299, 370, 396, 452, 540, 624, 677, 724, 749, 824, 852, 879, 922, 930, 937, 971, 976, 979, 991, 1047, 1056, 1097, 1134, 1155, 1172, 1208, 1243, 1260, 1272, 1294, 1330, 1341, 1348, 1353, 1390, 1406, 1419, 1472, 1484, 1494, 1496, 1499, 1509, 1511, 1518, 1690, 3018, 3029, 3030, 3033, 3041, 3055, 3069, 3077, 3103, 3109, 3114, 3115, 3117, 3126, 3144, 3195
Zero-point energy: 606 kJ/mol
Entropy at 298.15 K (vibrations below 60 cm^-1 counted as 60): 443.9 J/(mol K)
Rotational constants (GHz): 1.452, 0.897, 0.754

COc1ccc([C@@H](CC(F)(F)F)C(=O)O)cc1, C11H11F3O3:

Harmonic vibrations (cm^-1): 27, 37, 50, 57, 73, 96, 112, 171, 173, 194, 248, 264, 313, 348, 366, 384, 424, 443, 497, 530, 539, 543, 588, 616, 633, 655, 671, 721, 746, 809, 823, 838, 848, 865, 896, 949, 984, 990, 1031, 1082, 1094, 1125, 1139, 1173, 1183, 1188, 1199, 1214, 1229, 1266, 1283, 1295, 1303, 1332, 1340, 1365, 1409, 1431, 1459, 1479, 1480, 1507, 1517, 1554, 1630, 1664, 1814, 3023, 3085, 3092, 3096, 3146, 3161, 3178, 3185, 3208, 3222, 3765
Zero-point energy: 553 kJ/mol
Entropy at 298.15 K (vibrations below 60 cm^-1 counted as 60): 536.9 J/(mol K)
Rotational constants (GHz): 0.950, 0.215, 0.201